## Conformers, calculated (gas phase, atoms numbered as in the SMILES, hydrogens last, ±0.1 kcal/mol)

### C#Cc1ccc([C@H](C)c2ccnnn2)cc1Oc1cnc[nH]1

{"conformer": "1", "shape": "C5-C6-C7-C8 57°; C6-C7-C9-C10 -95°; C15-C16-O17-C18 -48°; C16-O17-C18-C19 -21°", "energy_above_the_lowest_kcal_per_mol": 0.00}
{"conformer": "2", "shape": "C5-C6-C7-C8 -158°; C6-C7-C9-C10 51°; C15-C16-O17-C18 78°; C16-O17-C18-C19 2°", "energy_above_the_lowest_kcal_per_mol": 0.18}
{"conformer": "3", "shape": "C5-C6-C7-C8 -110°; C6-C7-C9-C10 -88°; C15-C16-O17-C18 117°; C16-O17-C18-C19 -27°", "energy_above_the_lowest_kcal_per_mol": 0.26}
{"conformer": "4", "shape": "C5-C6-C7-C8 -163°; C6-C7-C9-C10 25°; C15-C16-O17-C18 -112°; C16-O17-C18-C19 23°", "energy_above_the_lowest_kcal_per_mol": 0.30}
{"conformer": "5", "shape": "C5-C6-C7-C8 -112°; C6-C7-C9-C10 -95°; C15-C16-O17-C18 -86°; C16-O17-C18-C19 0°", "energy_above_the_lowest_kcal_per_mol": 0.40}

### C#Cc1ccc([C@H](/C=N/O)CN)cc1C

{"conformer": "1", "shape": "C5-C6-C7-C8 51°; C6-C7-C8-N9 -115°; C8-N9-O10-H21 180°; C6-C7-C11-N12 -171°; C7-C11-N12-H24 168°", "energy_above_the_lowest_kcal_per_mol": 0.00}
{"conformer": "2", "shape": "C5-C6-C7-C8 -145°; C6-C7-C8-N9 -126°; C8-N9-O10-H21 179°; C6-C7-C11-N12 60°; C7-C11-N12-H24 -58°", "energy_above_the_lowest_kcal_per_mol": 0.20}
{"conformer": "3", "shape": "C5-C6-C7-C8 -132°; C6-C7-C8-N9 -115°; C8-N9-O10-H21 179°; C6-C7-C11-N12 -173°; C7-C11-N12-H24 -60°", "energy_above_the_lowest_kcal_per_mol": 0.32}
{"conformer": "4", "shape": "C5-C6-C7-C8 54°; C6-C7-C8-N9 -118°; C8-N9-O10-H21 179°; C6-C7-C11-N12 -60°; C7-C11-N12-H24 -60°", "energy_above_the_lowest_kcal_per_mol": 0.72}

### C#Cc1ccc([C@H](CO)NO)cc1

{"conformer": "1", "shape": "C5-C6-C7-C8 79°; C6-C7-C8-O9 177°; C7-C8-O9-H20 174°; C6-C7-N10-O11 -75°; C7-N10-O11-H22 116°", "energy_above_the_lowest_kcal_per_mol": 0.00}
{"conformer": "2", "shape": "C5-C6-C7-C8 70°; C6-C7-C8-O9 162°; C7-C8-O9-H20 46°; C6-C7-N10-O11 -174°; C7-N10-O11-H22 -136°; hydrogen bond O9-H···O11 2.04 Å", "energy_above_the_lowest_kcal_per_mol": 0.41}
{"conformer": "3", "shape": "C5-C6-C7-C8 23°; C6-C7-C8-O9 -71°; C7-C8-O9-H20 -34°; C6-C7-N10-O11 -156°; C7-N10-O11-H22 -127°", "energy_above_the_lowest_kcal_per_mol": 0.49}
{"conformer": "4", "shape": "C5-C6-C7-C8 -101°; C6-C7-C8-O9 62°; C7-C8-O9-H20 -62°; C6-C7-N10-O11 -73°; C7-N10-O11-H22 118°", "energy_above_the_lowest_kcal_per_mol": 1.14}

### C#Cc1ccc(C)cc1CN(C(N)=O)[C@H]1CC[C@H](S)C1

{"conformer": "1", "shape": "C8-C9-C10-N11 -5°; C9-C10-N11-C12 -86°; C10-N11-C12-N13 10°; N11-C12-N13-H30 33°; C10-N11-C15-C16 -59°", "energy_above_the_lowest_kcal_per_mol": 0.00}
{"conformer": "2", "shape": "C8-C9-C10-N11 -111°; C9-C10-N11-C12 -139°; C10-N11-C12-N13 22°; N11-C12-N13-H30 40°; C10-N11-C15-C16 92°", "energy_above_the_lowest_kcal_per_mol": 1.00}
{"conformer": "3", "shape": "C8-C9-C10-N11 55°; C9-C10-N11-C12 -100°; C10-N11-C12-N13 175°; N11-C12-N13-H30 -32°; C10-N11-C15-C16 -91°", "energy_above_the_lowest_kcal_per_mol": 1.19}
{"conformer": "4", "shape": "C8-C9-C10-N11 121°; C9-C10-N11-C12 124°; C10-N11-C12-N13 -171°; N11-C12-N13-H30 39°; C10-N11-C15-C16 -33°", "energy_above_the_lowest_kcal_per_mol": 1.73}
{"conformer": "5", "shape": "C8-C9-C10-N11 -116°; C9-C10-N11-C12 82°; C10-N11-C12-N13 -21°; N11-C12-N13-H30 -169°; C10-N11-C15-C16 141°", "energy_above_the_lowest_kcal_per_mol": 1.91}

### C#Cc1ccc(C)cc1CN(C(N)=O)[C@H]1CC[C@@H](S)C1

{"conformer": "1", "shape": "C8-C9-C10-N11 -3°; C9-C10-N11-C12 -86°; C10-N11-C12-N13 10°; N11-C12-N13-H30 168°; C10-N11-C15-C16 -56°", "energy_above_the_lowest_kcal_per_mol": 0.00}
{"conformer": "2", "shape": "C8-C9-C10-N11 0°; C9-C10-N11-C12 88°; C10-N11-C12-N13 -10°; N11-C12-N13-H30 -169°; C10-N11-C15-C16 -65°", "energy_above_the_lowest_kcal_per_mol": 0.74}
{"conformer": "3", "shape": "C8-C9-C10-N11 1°; C9-C10-N11-C12 -88°; C10-N11-C12-N13 12°; N11-C12-N13-H30 168°; C10-N11-C15-C16 -50°", "energy_above_the_lowest_kcal_per_mol": 0.86}
{"conformer": "4", "shape": "C8-C9-C10-N11 -51°; C9-C10-N11-C12 103°; C10-N11-C12-N13 -178°; N11-C12-N13-H30 169°; C10-N11-C15-C16 -27°", "energy_above_the_lowest_kcal_per_mol": 2.42}
{"conformer": "5", "shape": "C8-C9-C10-N11 66°; C9-C10-N11-C12 -96°; C10-N11-C12-N13 -18°; N11-C12-N13-H30 -167°; C10-N11-C15-C16 142°", "energy_above_the_lowest_kcal_per_mol": 2.48}

### C#Cc1ccc(/C=C/c2ccc(S(N)(=O)=O)nc2N)cc1C

{"conformer": "1", "shape": "C5-C6-C7-C8 -15°; C7-C8-C9-C10 -36°; C11-C12-S13-N14 -122°; C12-S13-N14-H30 -108°; N17-C18-N19-H32 148°", "energy_above_the_lowest_kcal_per_mol": 0.00}
{"conformer": "2", "shape": "C5-C6-C7-C8 165°; C7-C8-C9-C10 -35°; C11-C12-S13-N14 -120°; C12-S13-N14-H30 124°; N17-C18-N19-H32 14°", "energy_above_the_lowest_kcal_per_mol": 0.01}
{"conformer": "3", "shape": "C5-C6-C7-C8 -169°; C7-C8-C9-C10 35°; C11-C12-S13-N14 -122°; C12-S13-N14-H30 -106°; N17-C18-N19-H32 -13°", "energy_above_the_lowest_kcal_per_mol": 0.17}
{"conformer": "4", "shape": "C5-C6-C7-C8 11°; C7-C8-C9-C10 34°; C11-C12-S13-N14 -122°; C12-S13-N14-H30 123°; N17-C18-N19-H32 -148°", "energy_above_the_lowest_kcal_per_mol": 0.17}
{"conformer": "5", "shape": "C5-C6-C7-C8 -12°; C7-C8-C9-C10 154°; C11-C12-S13-N14 -120°; C12-S13-N14-H30 -107°; N17-C18-N19-H32 18°", "energy_above_the_lowest_kcal_per_mol": 0.40}